Spider cut from silicon carbide, C8H22Si6, heated, 1.5 ps at each temperature, computed

temperature (K),bonds left from before heating,pieces,outcome
300,100%,1,holds its shape
700,100%,1,holds its shape
1100,100%,1,holds its shape
1600,100%,1,holds its shape
2200,100%,1,holds its shape